Reaction energies (calculated, gas phase, 298.15 K, ±3 kJ/mol)

reaction: type; ΔH (kJ/mol)
CC(=O)OC(=O)CC=O + methylamine (CN) ⇌ CN=CCC(=O)OC(C)=O + water (O): imine formation with methylamine; -25.3
CC(=O)OC(=O)CCO + methane (C) ⇌ acetic anhydride (CC(=O)OC(C)=O) + ethanol (CCO): exchange of groups with methane; 17.5
CC(=O)OC(=O)CF + chlorine (ClCl) ⇌ O=C(CF)OC(=O)CCl + hydrogen chloride (Cl): chlorination of a saturated carbon; -92.1